Computed torsional energies (isolated molecules, the rest relaxed at each angle, atoms numbered as in the SMILES, hydrogens last, ±0.4 kJ/mol):

O=C1NC(=O)[C@@H](c2ccccc2)N1

C4-C6-C7-C8 angle (degrees)	energy (kJ/mol)
0	8
15	7
30	5
45	3
60	2
75	0
90	0
105	1
120	2
135	5
150	9
165	9
180	8
195	6
210	5
225	3
240	2
255	0
270	0
285	1
300	2
315	6
330	10
345	9

COC(=O)C1=CCC1

C1-O2-C3-O4 angle (degrees)	energy (kJ/mol)
0	0
15	3
30	12
45	25
60	38
75	49
90	53
105	53
120	51
135	46
150	41
165	38
180	38
195	38
210	41
225	46
240	51
255	53
270	53
285	49
300	38
315	25
330	12
345	3

O=[N+]([O-])[C@@H]1C=C(F)C1

O1-N2-C4-C5 angle (degrees)	energy (kJ/mol)
0	1
15	0
30	0
45	0
60	0
75	1
90	2
105	2
120	3
135	3
150	2
165	1
180	1
195	0
210	0
225	0
240	0
255	1
270	2
285	2
300	3
315	3
330	2
345	1